## Heats of reaction (computed, gas phase, 298.15 K, from a machine-learned potential, ±0.8 kcal/mol)

reaction: type; heat of reaction (kcal/mol); ΔG (kcal/mol)
C=C(C)CC=Cc1ccc(OC)cc1 + [H][H] -> COc1ccc(C=CCC(C)C)cc1: hydrogenation of the C=C bond; -28.4; -19.5
C=C(C)CC=Cc1ccc(OC)cc1 + Cl -> C=C(C)CC(Cl)Cc1ccc(OC)cc1: addition of hydrogen chloride to the C=C bond; -13.3; -2.0
C=C(C)CC=Cc1ccc(OC)cc1 + ClCl -> C=C(C)C(Cl)C=Cc1ccc(OC)cc1 + Cl: chlorination of a saturated carbon; -29.6; -28.9
C=C(C)CC=Cc1ccc(OC)cc1 + O -> COc1ccc(C=CCC(C)(C)O)cc1: addition of water to the C=C bond; -14.1; -2.1
C=C(C)CC=Cc1ccc(OC)cc1 + C=CC=C -> COc1ccc(C=CCC2(C)CC=CCC2)cc1: Diels-Alder reaction with 1,3-butadiene; -37.9; -22.0
C=C(C)CC=Cc1ccc(OC)cc1 + O -> COc1ccc(C=CCC(C)CO)cc1: addition of water to the C=C bond; -6.8; 5.0
C=C(C)CC=Cc1ccc(OC)cc1 + ClCl -> C=C(C)CC=Cc1ccc(OC)cc1Cl + Cl: chlorination of the aromatic ring; -29.2; -28.3
C=C(C)CC=Cc1ccc(OC)cc1 + Cl -> COc1ccc(C=CCC(C)CCl)cc1: addition of hydrogen chloride to the C=C bond; -13.7; -2.4